Reaction enthalpies from bond strengths, calculated (isolated molecules, 298.15 K, bond dissociation enthalpies in kJ/mol, from a machine-learned potential, ±2 kJ/mol)

COc1cc2cccc(C=O)c2[nH]1 + Cl -> COc1[nH]c2c(C=O)cccc2c1Cl + [H][H]; broken C-H in COc1cc2cccc(C=O)c2[nH]1 505.3, Cl-H in Cl 431.1; formed C-Cl in COc1[nH]c2c(C=O)cccc2c1Cl 416.9, H-H in [H][H] 435.4; ΔH 936.4 - 852.3 = 84.1 kJ/mol

NC1CC1C(F)(F)F + O -> OC1CC1C(F)(F)F + N; broken C-N in NC1CC1C(F)(F)F 404.9, O-H in O 496.4; formed C-O in OC1CC1C(F)(F)F 430.7, N-H in N 448.6; ΔH 901.3 - 879.3 = 22.0 kJ/mol

COc1c[nH]c2cc(C(C)(C)C)ccc12 + ClCl -> COc1c[nH]c2cc(C(C)(C)CCl)ccc12 + Cl; broken C-H in COc1c[nH]c2cc(C(C)(C)C)ccc12 428.0, Cl-Cl in ClCl 242.0; formed C-Cl in COc1c[nH]c2cc(C(C)(C)CCl)ccc12 359.0, H-Cl in Cl 431.1; ΔH 670.0 - 790.1 = -120.1 kJ/mol